**Calculated bond lengths and angles (isolated molecules, atoms numbered as in the SMILES, hydrogens last)**

**CC(C)/N=C\C=C/Cl**

bond	length (Å)
C1-C2	1.523
C2-C3	1.519
C2-N4	1.460
N4=C5	1.278
C5-C6	1.463
C6=C7	1.337
C7-Cl8	1.722

angle	value (degrees)
C1-C2-C3	111.2
C1-C2-N4	108.5
C3-C2-N4	108.2
C2-N4-C5	120.2
N4-C5-C6	127.7
C5-C6-C7	124.7
C6-C7-Cl8	124.4

**CC(C)/N=C\C=C\Cl**

bond	length (Å)
C1-C2	1.523
C2-C3	1.519
C2-N4	1.460
N4=C5	1.276
C5-C6	1.464
C6=C7	1.335
C7-Cl8	1.717

angle	value (degrees)
C1-C2-C3	111.3
C1-C2-N4	108.6
C3-C2-N4	108.1
C2-N4-C5	119.9
N4-C5-C6	128.4
C5-C6-C7	119.6
C6-C7-Cl8	123.0

**CC(C)/N=C/C=C\P(C)C**

bond	length (Å)
C1-C2	1.521
C2-C3	1.521
C2-N4	1.456
N4=C5	1.275
C5-C6	1.459
C6=C7	1.343
C7-P8	1.820
P8-C9	1.839
P8-C10	1.838

angle	value (degrees)
C1-C2-C3	111.2
C1-C2-N4	108.5
C3-C2-N4	108.5
C2-N4-C5	117.2
N4-C5-C6	120.0
C5-C6-C7	125.0
C6-C7-P8	125.5
C7-P8-C9	98.1
C7-P8-C10	98.1
C9-P8-C10	98.5

**CC(C)/N=C/C=C\S(C)(=O)=O**

bond	length (Å)
C1-C2	1.521
C2-C3	1.521
C2-N4	1.457
N4=C5	1.276
C5-C6	1.463
C6=C7	1.340
C7-S8	1.759
S8-C9	1.766
S8=O10	1.434
S8=O11	1.432

angle	value (degrees)
C1-C2-C3	111.3
C1-C2-N4	108.3
C3-C2-N4	108.3
C2-N4-C5	117.0
N4-C5-C6	117.5
C5-C6-C7	128.7
C6-C7-S8	127.0
C7-S8-C9	102.9
C7-S8-O10	110.3
C7-S8-O11	106.5
C9-S8-O10	107.7
C9-S8-O11	107.9
O10-S8-O11	120.2